Bond dissociation enthalpies of C=C(O)CCF (calculated, gas phase, 298.15 K, ±1.8 kJ/mol)

bond	radicals formed	bond dissociation enthalpy (kJ/mol)
C-O	C=[C]CCF + [OH]	459
C-C	C=[C]O + [CH2]CF	428
C-C	[CH2]C(=C)O + [CH2]F	333
C-F	[CH2]CC(=C)O + [F]	473
C-H	[CH]=C(O)CCF + [H]	475
O-H	C=C([O])CCF + [H]	355
C-H	C=C(O)[CH]CF + [H]	368
C-H	C=C(O)C[CH]F + [H]	418